# Enthalpies of homolysis, computed (gas phase, 298.15 K, ±2 kJ/mol)

## CCC(=O)NCNC(C)=O

bond: radicals formed; enthalpy of homolysis (kJ/mol)
- N-H: CCC(=O)NC[N]C(C)=O + hydrogen atom, [H]; 461
- N-H: CCC(=O)[N]CNC(C)=O + hydrogen atom, [H]; 460
- C-H: [CH2]CC(=O)NCNC(C)=O + hydrogen atom, [H]; 425
- C-N: CCC(=O)NC[NH] + acetyl radical, C[C]=O; 414
- C-N: CC[C]=O + CC(=O)NC[NH]; 413
- C-H: [CH2]C(=O)NCNC(=O)CC + hydrogen atom, [H]; 411
- C-N: [CH2]NC(=O)CC + CC([NH])=O; 392
- C-N: CCC([NH])=O + [CH2]NC(C)=O; 391
- C-H: C[CH]C(=O)NCNC(C)=O + hydrogen atom, [H]; 390
- C-H: CCC(=O)N[CH]NC(C)=O + hydrogen atom, [H]; 387
- C-C: CCC(=O)NCN[C]=O + methyl radical, [CH3]; 374
- C-C: ethyl radical, [CH2]C + CC(=O)NCN[C]=O; 370
- C-C: methyl radical, [CH3] + [CH2]C(=O)NCNC(C)=O; 361

## CCC(=O)NCO

- N-H: CCC(=O)[N]CO + hydrogen atom, [H]; 452
- O-H: CCC(=O)NC[O] + hydrogen atom, [H]; 450
- C-H: [CH2]CC(=O)NCO + hydrogen atom, [H]; 426
- C-N: CCC([NH])=O + [CH2]O; 408
- C-N: CC[C]=O + [NH]CO; 407
- C-H: C[CH]C(=O)NCO + hydrogen atom, [H]; 390
- C-H: CCC(=O)N[CH]O + hydrogen atom, [H]; 390
- C-O: [CH2]NC(=O)CC + hydroxyl radical, [OH]; 390
- C-C: ethyl radical, [CH2]C + O=[C]NCO; 371
- C-C: methyl radical, [CH3] + [CH2]C(=O)NCO; 361

## CCC(=O)NCSC

- N-H: CCC(=O)[N]CSC + hydrogen atom, [H]; 448
- C-H: [CH2]CC(=O)NCSC + hydrogen atom, [H]; 426
- C-N: CC[C]=O + CSC[NH]; 403
- C-H: [CH2]SCNC(=O)CC + hydrogen atom, [H]; 394
- C-H: C[CH]C(=O)NCSC + hydrogen atom, [H]; 390
- C-H: CCC(=O)N[CH]SC + hydrogen atom, [H]; 384
- C-N: CCC([NH])=O + [CH2]SC; 371
- C-C: ethyl radical, [CH2]C + CSCN[C]=O; 366
- C-C: methyl radical, [CH3] + [CH2]C(=O)NCSC; 361
- C-S: CCC(=O)NC[S] + methyl radical, [CH3]; 314
- C-S: [CH2]NC(=O)CC + C[S]; 283

## CCC(=O)NCc1ccccc1

- C-H: CCC(=O)NCc1cc[c]cc1 + hydrogen atom, [H]; 472
- C-H: CCC(=O)NCc1c[c]ccc1 + hydrogen atom, [H]; 471
- C-H: CCC(=O)NCc1[c]cccc1 + hydrogen atom, [H]; 470
- N-H: CCC(=O)[N]Cc1ccccc1 + hydrogen atom, [H]; 450
- C-H: [CH2]CC(=O)NCc1ccccc1 + hydrogen atom, [H]; 424
- C-N: CC[C]=O + [NH]Cc1ccccc1; 404
- C-C: [CH2]NC(=O)CC + phenyl radical, [c]1ccccc1; 403
- C-H: C[CH]C(=O)NCc1ccccc1 + hydrogen atom, [H]; 391
- C-C: ethyl radical, [CH2]C + O=[C]NCc1ccccc1; 366
- C-C: methyl radical, [CH3] + [CH2]C(=O)NCc1ccccc1; 361
- C-H: CCC(=O)N[CH]c1ccccc1 + hydrogen atom, [H]; 348
- C-N: CCC([NH])=O + benzyl radical, [CH2]c1ccccc1; 347

## CCCC(=O)NC

- N-H: CCCC(=O)[N]C + hydrogen atom, [H]; 449
- C-H: [CH2]CCC(=O)NC + hydrogen atom, [H]; 426
- C-H: C[CH]CC(=O)NC + hydrogen atom, [H]; 416
- C-N: CCC[C]=O + C[NH]; 403
- C-N: CCCC([NH])=O + methyl radical, [CH3]; 396
- C-H: CC[CH]C(=O)NC + hydrogen atom, [H]; 395
- C-H: [CH2]NC(=O)CCC + hydrogen atom, [H]; 392
- C-C: methyl radical, [CH3] + [CH2]CC(=O)NC; 375
- C-C: [CH2]CC + CN[C]=O; 368
- C-C: ethyl radical, [CH2]C + [CH2]C(=O)NC; 359

## CCCC(=O)NCC

- N-H: CCCC(=O)[N]CC + hydrogen atom, [H]; 451
- C-H: [CH2]CNC(=O)CCC + hydrogen atom, [H]; 428
- C-H: [CH2]CCC(=O)NCC + hydrogen atom, [H]; 425
- C-H: C[CH]CC(=O)NCC + hydrogen atom, [H]; 415
- C-N: CCC[C]=O + CC[NH]; 404
- C-N: CCCC([NH])=O + ethyl radical, [CH2]C; 400
- C-H: CC[CH]C(=O)NCC + hydrogen atom, [H]; 395
- C-H: C[CH]NC(=O)CCC + hydrogen atom, [H]; 389
- C-C: methyl radical, [CH3] + [CH2]CC(=O)NCC; 377
- C-C: [CH2]CC + CCN[C]=O; 368
- C-C: ethyl radical, [CH2]C + [CH2]C(=O)NCC; 359
- C-C: [CH2]NC(=O)CCC + methyl radical, [CH3]; 350

## CCCC(=O)NCC#N

- C-C: [CH2]NC(=O)CCC + [C]#N; 461
- N-H: CCCC(=O)[N]CC#N + hydrogen atom, [H]; 454
- C-H: [CH2]CCC(=O)NCC#N + hydrogen atom, [H]; 426
- C-H: C[CH]CC(=O)NCC#N + hydrogen atom, [H]; 416
- C-N: CCC[C]=O + N#CC[NH]; 404
- C-H: CC[CH]C(=O)NCC#N + hydrogen atom, [H]; 395
- C-C: methyl radical, [CH3] + [CH2]CC(=O)NCC#N; 376
- C-C: [CH2]CC + N#CCN[C]=O; 375
- C-C: ethyl radical, [CH2]C + [CH2]C(=O)NCC#N; 360
- C-N: CCCC([NH])=O + [CH2]C#N; 357
- C-H: CCCC(=O)N[CH]C#N + hydrogen atom, [H]; 354

## CCCC(=O)NCC(=O)O

- O-H: CCCC(=O)NCC([O])=O + hydrogen atom, [H]; 465
- C-O: CCCC(=O)NC[C]=O + hydroxyl radical, [OH]; 461
- N-H: CCCC(=O)[N]CC(=O)O + hydrogen atom, [H]; 461
- C-H: [CH2]CCC(=O)NCC(=O)O + hydrogen atom, [H]; 426
- C-H: C[CH]CC(=O)NCC(=O)O + hydrogen atom, [H]; 416
- C-N: CCC[C]=O + [NH]CC(=O)O; 406
- C-H: CC[CH]C(=O)NCC(=O)O + hydrogen atom, [H]; 395
- C-N: CCCC([NH])=O + [CH2]C(=O)O; 386
- C-C: methyl radical, [CH3] + [CH2]CC(=O)NCC(=O)O; 377
- C-C: [CH2]CC + O=[C]NCC(=O)O; 372
- C-C: [CH2]NC(=O)CCC + O=[C]O; 361
- C-C: ethyl radical, [CH2]C + [CH2]C(=O)NCC(=O)O; 359
- C-H: CCCC(=O)N[CH]C(=O)O + hydrogen atom, [H]; 350